# Bonds broken and formed, computed (gas phase, 298.15 K, bond dissociation enthalpies in kcal/mol, from a machine-learned potential, ±0.6 kcal/mol)

NCc1cccc(C(=O)OCF)c1 + C → CCOC(=O)c1cccc(CN)c1 + F: ΔH -7.0 kcal/mol
  broken: C-F in NCc1cccc(C(=O)OCF)c1 114.6, C-H in C 104.7
  formed: C-C in CCOC(=O)c1cccc(CN)c1 90.0, F-H in F 136.3